Computed enthalpies of isomers of C7H7NO2 (isolated molecules, 298.15 K, ±1.9 kJ/mol)

isomer: relative enthalpy (kJ/mol)
C=C[C@@H]1C[C@@H](C#N)C(=O)O1: 0.0
C=C[C@@H]1C[C@@H](C#N)OC1=O: 8.2
O=C1NC[C@@H]1c1ccco1: 27.5
C#C[C@@H]1CC(=O)N(C=O)C1: 44.7
C#CN1C[C@@H](C=O)CC1=O: 126.0
C#C[C@@H]1NC(=O)[C@H]1[C@H]1CO1: 255.2